**Acidities (computed, isolated molecules, 298.15 K, from a machine-learned potential, ±0.4 kcal/mol)**

C#CC#CC:

ion formed: atom | deprotonation enthalpy (kcal/mol)
[C-]#CC#CC: C | 369.2

C#CC(=O)O:

C#CC(=O)[O-]: O | 335.0
[C-]#CC(=O)O: C | 356.8

C#CC(C)(C)C:

[C-]#CC(C)(C)C: C | 380.0